One bond to hydrogen stretched or pressed: computed positions (pm) and forces (nN, ±0.014); atoms in the order of the SMILES, hydrogens last

molecule,bond,relaxed length (pm),length (pm),"force on H, away from its neighbour (nN)",energy above the relaxed shape (zJ)
CCC(=O)/C=C(/O)Cl,C1–H10,108.9,95.8,10.279,59

**CCC(=O)/C=C(/O)Cl**

atom,x (pm),y (pm),z (pm),Fx (nN),Fy (nN),Fz (nN)
C1,128.0,210.0,-87.9,-0.122,-5.245,8.228
C2,28.5,96.1,-99.4,0.061,-0.059,0.170
C3,23.1,9.7,24.9,-0.037,0.006,-0.015
O4,95.2,30.5,120.4,0.007,-0.005,0.008
C5,-75.7,-99.5,18.8,-0.007,-0.019,-0.029
C6,-98.9,-190.8,113.9,0.020,0.025,0.008
O7,-192.1,-286.0,96.6,-0.029,-0.048,0.025
Cl8,-17.1,-199.4,264.2,-0.010,-0.008,0.006
H9,228.1,171.9,-68.9,-0.036,-0.078,0.149
H10,129.6,261.4,-168.7,0.144,5.509,-8.677
H11,102.1,275.7,-5.3,0.011,-0.103,0.145
H12,-72.5,133.2,-118.6,-0.019,0.005,0.000
H13,52.4,30.7,-183.7,0.000,-0.001,-0.007
H14,-136.2,-108.6,-70.4,0.008,-0.003,0.020
H15,-194.7,-341.7,175.0,0.008,0.024,-0.032